Enthalpies of isomers, calculated (isolated molecules, 298.15 K):

**C5H10F3NO2 (±2 kJ/mol)**

isomer	enthalpy above the lowest of these (kJ/mol)
COC(N)(CC(F)(F)F)OC	40
CN(C)C(O)(O)CC(F)(F)F	0

**C10H11ClO (±2 kJ/mol)**

isomer	enthalpy above the lowest of these (kJ/mol)
ClCC/C=C\Oc1ccccc1	80
O[C@H](Cl)/C=C/Cc1ccccc1	46
O[C@H](/C=C\Cl)Cc1ccccc1	52
O=C(CCl)CCc1ccccc1	0
ClC/C=C/COc1ccccc1	92
C/C=C(\O)Cc1ccc(Cl)cc1	28
CO/C=C(\C)c1ccc(Cl)cc1	78
C=C[C@H](O)Cc1ccc(Cl)cc1	54

**C9H14NO2PS (±3 kJ/mol)**

isomer	enthalpy above the lowest of these (kJ/mol)
CC(=O)c1sc([P@](C)CCO)nc1C	65
CC(C)C[P@](C)OC(=O)c1ccsn1	0
CCOC[P@](C)c1cc(C=O)[nH]c1S	137

**C4H4N8O2S2 (±1.1 kJ/mol)**

isomer	enthalpy above the lowest of these (kJ/mol)
NS(=O)(=O)c1nnc(/N=C/c2nn[nH]n2)s1	0
NS(=O)(=O)c1nnc(/N=C\c2nn[nH]n2)s1	11

**C7H13NO4S (±1 kJ/mol)**

isomer	enthalpy above the lowest of these (kJ/mol)
CC(=O)N[C@H]1C[C@@H](S(C)(=O)=O)CO1	0
CC(=O)N[C@H]1C[C@H](S(C)(=O)=O)CO1	9

**C11H11FS (±1 kJ/mol)**

isomer	enthalpy above the lowest of these (kJ/mol)
Fc1ccc([C@H]2C[C@H]2/C=C/S)cc1	6
Fc1ccc([C@H]2C[C@@H]2/C=C\S)cc1	0
Fc1ccc([C@H]2C[C@@H]2/C=C/S)cc1	10
Fc1ccc([C@H]2C[C@H]2/C=C\S)cc1	4

**C12H23P (±2 kJ/mol)**

isomer	enthalpy above the lowest of these (kJ/mol)
CC[P@](C)[C@H]1CC[C@H]2CCCC[C@@H]21	36
C=C[C@H](C[C@@H](C=C)P(C)C)C(C)C	168
C=C[C@H]1CCCC[C@](C)(P(C)C)C1	118
CP(C)[C@H]1CC[C@@H]2CCCC[C@H]2C1	0
CP(C)[C@@H]1CC[C@@H](C2CCC2)CC1	106
CP(C)[C@H]1CCCC[C@H]2CCC[C@@H]21	56

**C7H10O2 (±1.7 kJ/mol)**

isomer	enthalpy above the lowest of these (kJ/mol)
C=CC(=O)OCC(=C)C	0
C=CO[C@H](C)/C=C/C=O	78